**Bond lengths and angles of CO[C@]12CCNC[C@]1(C(F)(F)F)C[C@H](N(C)C)C[C@@H]2F, calculated (isolated molecules, atoms numbered as in the SMILES, hydrogens last)**

bond	length (Å)
C1-O2	1.418
O2-C3	1.433
C3-C4	1.526
C4-C5	1.524
C5-N6	1.459
N6-C7	1.456
C7-C8	1.538
C8-C9	1.542
C9-F10	1.349
C9-F11	1.340
C9-F12	1.332
C8-C13	1.541
C13-C14	1.537
C14-N15	1.466
N15-C16	1.452
N15-C17	1.451
C14-C18	1.542
C18-C19	1.513
C19-F20	1.401
C8-C3	1.562
C19-C3	1.525
C1-H21	1.089
C1-H22	1.091
C1-H23	1.087
C4-H24	1.086
C4-H25	1.089
C5-H26	1.099
C5-H27	1.089
N6-H28	1.010
C7-H29	1.088
C7-H30	1.095
C13-H31	1.090
C13-H32	1.087
C14-H33	1.088
C16-H34	1.088
C16-H35	1.099
C16-H36	1.089
C17-H37	1.089
C17-H38	1.100
C17-H39	1.089
C18-H40	1.088
C18-H41	1.090
C19-H42	1.089

angle	value (degrees)
C1-O2-C3	118.2
O2-C3-C4	110.2
O2-C3-C8	101.8
O2-C3-C19	110.0
C4-C3-C8	112.0
C4-C3-C19	113.9
C8-C3-C19	108.3
C3-C4-C5	110.5
C4-C5-N6	109.9
C5-N6-C7	112.0
N6-C7-C8	110.1
C7-C8-C9	108.0
C7-C8-C13	109.7
C7-C8-C3	106.9